**Calculated enthalpies of isomers (isolated molecules, 298.15 K)**

C4H8N2O2 (±0.18 kcal/mol):

isomer	relative enthalpy (kcal/mol)
NC(=O)[C@@H]1N[C@@H]1CO	2.8
NC(=O)[C@@H]1N[C@H]1CO	0.0

C6H10O2S (±0.19 kcal/mol):

isomer	relative enthalpy (kcal/mol)
CS(=O)(=O)/C=C\C1CC1	2.4
CS(=O)(=O)/C=C/C1CC1	0.0

C17H17ClN2O3S (±0.3 kcal/mol):

isomer	relative enthalpy (kcal/mol)
NC(=O)c1c(CCO)ccc(SC/N=C(\O)c2ccccc2)c1Cl	0.7
NC(=O)c1c(CCO)ccc(SC/N=C(/O)c2ccccc2)c1Cl	0.0

C11H17N3 (±0.6 kcal/mol):

isomer	relative enthalpy (kcal/mol)
C[C@@H](c1ccnnc1)[C@@H]1CCCCN1	24.6
c1nc2c([nH]1)CCC[C@@H]1NCC[C@H]1C2	0.0

C5H9BO4 (±0.2 kcal/mol):

isomer	relative enthalpy (kcal/mol)
C=CO[C@@H](/C=C/O)B(O)O	2.7
C=CO[C@@H](/C=C\O)B(O)O	0.0

C16H30N4O4 (±0.3 kcal/mol):

isomer	relative enthalpy (kcal/mol)
CO[C@@H]1C[C@@H]2N[C@@H](CO)[C@H](OC(=O)[C@H]3CCCN3)[C@@H]2CC[C@H]1NN	2.3
CO[C@@H]1C[C@@H]2N[C@H](CO)[C@H](OC(=O)[C@@H]3CCCN3)[C@@H]2CC[C@@H]1NN	1.8
CO[C@@H]1C[C@H]2N[C@@H](CO)[C@@H](OC(=O)[C@@H]3CCCN3)[C@H]2CC[C@H]1NN	0.4
CO[C@@H]1C[C@@H]2N[C@H](CO)[C@H](OC(=O)[C@@H]3CCCN3)[C@H]2CC[C@H]1NN	0.0

C14H19N3S (±0.8 kcal/mol):

isomer	relative enthalpy (kcal/mol)
C(=C/[C@@H]1CCCC[C@H]2CCS[C@H]21)/c1cncnn1	30.6
C(=C\[C@@H]1CCc2ncnnc2C1)/[C@@H]1CCCSC1	21.2
CCc1ccccc1CCc1nnc(N(C)C)s1	8.7
Nc1cc2c(s1)CCC[C@@H]2CCCc1ccn[nH]1	0.6
N#C[C@@H]1CC[C@@H](Nc2cccs2)[C@@H]2CCCN[C@H]21	0.0

C14H25N5O4 (±0.3 kcal/mol):

isomer	relative enthalpy (kcal/mol)
CC(C)(C)c1nnc(CC[C@@H]2C[C@]3(O)OCN[C@@H](NO)[C@H]3N2)o1	4.3
CC(C)(C)c1nnc(CC[C@@H]2C[C@@]3(O)OCN[C@@H](NO)[C@@H]3N2)o1	2.1
CC(C)(C)c1nnc(CC[C@@H]2C[C@@]3(O)OCN[C@H](NO)[C@H]3N2)o1	0.4
CC(C)(C)c1nnc(CC[C@@H]2C[C@@]3(O)OCN[C@@H](NO)[C@H]3N2)o1	0.0